**Bonds broken and formed, computed (gas phase, 298.15 K, bond dissociation enthalpies in kJ/mol, ±1.8 kJ/mol)**

C=CCO[SiH3] + hydrogen peroxide, OO -> C=C(O)CO[SiH3] + water, O
Broken: C-H in C=CCO[SiH3] 459.2, O-O in hydrogen peroxide, OO 209.5
Formed: C-O in C=C(O)CO[SiH3] 464.9, H-O in water, O 496.4
ΔH = 668.7 - 961.3 = -292.6 kJ/mol